Computed geometry and vibrations (isolated molecules, Å, at the energy minimum)

**O=[N+]([O-])[C@@H]1CCCC[C@@H](O)C1, C7H13NO3**

24
O=[N+]([O-])[C@@H]1CCCC[C@@H](O)C1 C7H13NO3
C 0.4338 -0.6737 1.7688
C -0.0053 0.7635 1.4982
H 1.4517 -2.3684 0.9415
N -0.6642 2.1685 -1.5125
C -0.8267 0.7694 -0.9733
O -0.7053 -1.9536 -0.7210
O -1.3938 2.5148 -2.4287
H 0.8332 1.3721 1.1547
H 0.4458 -0.0800 -2.4478
H -0.4549 -1.2724 1.9825
H 1.0458 -0.6973 2.6722
C 1.2337 -1.3355 0.6532
H 1.2494 -1.9382 -1.3809
H 1.3094 0.6264 -1.0895
H -1.7189 1.7847 0.6742
O 0.1907 2.8733 -0.9946
H -1.8645 0.0414 0.7209
C 0.5900 -1.3566 -0.7286
C 0.4450 0.0218 -1.3621
H -1.6742 0.3774 -1.5243
H -0.6196 -2.8567 -0.4096
H 2.2021 -0.8383 0.5500
H -0.3333 1.2015 2.4417
C -1.1697 0.8559 0.5149

Vibrational wavenumbers, cm⁻¹: 8, 75, 147, 164, 214, 258, 268, 283, 304, 354, 409, 435, 490, 581, 659, 713, 736, 755, 832, 857, 878, 897, 936, 978, 984, 1037, 1049, 1067, 1122, 1142, 1168, 1199, 1224, 1243, 1253, 1283, 1313, 1323, 1373, 1377, 1388, 1396, 1402, 1407, 1420, 1425, 1440, 1481, 1486, 1496, 1500, 1512, 1606, 3002, 3021, 3033, 3044, 3052, 3059, 3061, 3078, 3090, 3100, 3111, 3150, 3842
Zero-point energy: 130.1 kcal/mol
Entropy at 298.15 K (vibrations below 60 cm^-1 counted as 60): 419.2 J/(mol K)
Rotational constants (GHz): 1.872, 0.812, 0.692

**O=[N+]([O-])[C@@H]1CCCC[C@H]1[C@H](O)c1cccc2cnccc12, C16H18N2O3**

39
O=[N+]([O-])[C@@H]1CCCC[C@H]1[C@H](O)c1cccc2cnccc12 C16H18N2O3
H 0.0067 1.5336 -3.1836
C 1.7880 -1.8563 0.0068
C 0.2342 -0.6405 3.7428
C -1.0477 1.6223 -2.9128
C -0.5150 2.9435 -0.8489
N -1.1611 -0.8146 -2.8138
H -2.3544 3.0372 -1.9576
H -0.3079 1.7489 0.9403
C -1.4198 0.4405 -2.0260
C 3.3306 -2.0341 2.2429
H 3.5281 -2.6636 -0.9207
C -1.2860 2.9274 -2.1627
H 3.9557 -2.1109 3.1266
C 3.0735 -2.3324 0.0027
H -0.9947 3.7674 -2.7931
C -0.8854 1.7436 0.0157
H 2.1455 -1.2082 4.5164
C -0.1216 -0.9213 1.3521
H -1.6349 1.5852 -3.8308
N 3.8588 -2.4273 1.1087
O -2.3787 -0.6636 0.4585
O -0.0006 -1.1953 -2.9135
C -0.6350 0.4258 -0.7205
C 1.5112 -1.1235 3.6440
C -1.0027 -0.7972 0.1290
C 1.2068 -1.4275 1.2271
C -0.5787 -0.5417 2.5911
H -0.7154 3.8673 -0.3056
H 0.4273 0.3559 -0.9654
C 2.0151 -1.5240 2.3846
H 0.5581 2.9231 -1.0591
H -1.9397 1.8013 0.2955
H -2.6839 -1.4987 0.8186
H -2.4892 0.4189 -1.8303
H 1.2438 -1.8114 -0.9260
H -0.1620 -0.3326 4.6999
H -1.5852 -0.1578 2.6796
H -0.8641 -1.6963 -0.4804
O -2.1197 -1.3630 -3.3319

Vibrational wavenumbers, cm⁻¹: 29, 37, 55, 62, 89, 133, 144, 158, 173, 193, 238, 256, 291, 294, 302, 322, 341, 357, 411, 433, 443, 481, 498, 510, 527, 545, 580, 647, 659, 701, 720, 753, 777, 785, 810, 811, 830, 852, 853, 871, 890, 906, 921, 941, 960, 972, 989, 997, 1001, 1018, 1052, 1064, 1070, 1082, 1106, 1115, 1121, 1144, 1163, 1185, 1207, 1236, 1237, 1242, 1264, 1275, 1289, 1300, 1320, 1333, 1344, 1354, 1366, 1373, 1380, 1386, 1392, 1402, 1412, 1415, 1420, 1430, 1464, 1494, 1494, 1494, 1503, 1512, 1531, 1602, 1619, 1635, 1666, 3017, 3026, 3032, 3042, 3043, 3064, 3086, 3089, 3096, 3098, 3126, 3145, 3179, 3186, 3193, 3205, 3206, 3840
Zero-point energy: 202.6 kcal/mol
Entropy at 298.15 K (vibrations below 60 cm^-1 counted as 60): 562.0 J/(mol K)
Rotational constants (GHz): 0.502, 0.219, 0.191

**O=[N+]([O-])[C@@H]1CCCC[C@@H]1NCC(F)F, C8H14F2N2O2**

28
O=[N+]([O-])[C@@H]1CCCC[C@@H]1NCC(F)F C8H14F2N2O2
C -2.2810 0.9228 -1.0084
H -1.7490 -1.8189 -1.2272
O 1.1534 0.6484 -2.1639
H -1.1943 0.6978 -2.8473
H -0.3933 1.9256 -0.7067
F 3.1124 -0.9110 3.5185
H -0.6573 -1.6978 -2.5910
H -1.4242 1.8975 0.7214
C 1.3830 -0.5434 1.9844
H -2.7998 1.8189 -1.3477
H 0.4236 -1.8050 -0.3298
C -1.0921 1.3113 -0.1383
C -1.8264 0.0915 -2.2012
C 2.5608 0.0343 2.7185
H 0.6936 -0.9700 2.7250
H 3.3284 0.4323 2.0584
H -2.9966 0.3489 -0.4115
H 0.5351 1.2786 1.7424
C -1.0596 -1.1444 -1.7418
H -1.0687 -0.5093 0.9810
F 2.1380 1.0477 3.5291
N 0.7959 0.4943 1.1585
C -0.3580 0.0822 0.3792
N 1.2864 -0.3163 -1.4278
O 2.3494 -0.8704 -1.1883
C 0.0654 -0.8686 -0.7485
H -2.6855 -0.2297 -2.7908
H 1.7605 -1.3472 1.3541

Vibrational wavenumbers, cm⁻¹: 34, 54, 61, 84, 128, 139, 189, 199, 246, 268, 292, 339, 375, 437, 462, 472, 511, 548, 571, 603, 729, 747, 790, 809, 845, 875, 905, 924, 936, 958, 1004, 1064, 1082, 1093, 1117, 1120, 1141, 1149, 1162, 1180, 1193, 1241, 1269, 1277, 1297, 1327, 1342, 1350, 1357, 1376, 1380, 1395, 1401, 1404, 1412, 1421, 1454, 1482, 1492, 1496, 1503, 1507, 1524, 1612, 2923, 2986, 3020, 3035, 3041, 3060, 3087, 3089, 3100, 3106, 3117, 3122, 3125, 3532
Zero-point energy: 146.5 kcal/mol
Entropy at 298.15 K (vibrations below 60 cm^-1 counted as 60): 483.9 J/(mol K)
Rotational constants (GHz): 1.232, 0.381, 0.332